**Calculated enthalpies of homolysis (gas phase, 298.15 K, from a machine-learned potential, ±0.5 kcal/mol)**

CC(=O)CCC(=O)CF

bond: radicals formed; enthalpy of homolysis (kcal/mol)
C-C: [CH3] + O=[C]CCC(=O)CF; 86.1
C-C: C[C]=O + [CH2]CC(=O)CF; 85.4
C-C: [CH2]C(C)=O + [CH2]C(=O)CF; 79.8
C-C: [CH2]CC(C)=O + O=[C]CF; 87.5
C-C: CC(=O)CC[C]=O + [CH2]F; 84.7
C-F: [CH2]C(=O)CCC(C)=O + [F]; 104.6
C-H: [CH2]C(=O)CCC(=O)CF + [H]; 96.7
C-H: CC(=O)[CH]CC(=O)CF + [H]; 94.2
C-H: CC(=O)C[CH]C(=O)CF + [H]; 93.3
C-H: CC(=O)CCC(=O)[CH]F + [H]; 91.2

N#CC1(O)CCCNC1

C-C: [C]#N + O[C]1CCCNC1; 116.2
C-O: N#C[C]1CCCNC1 + [OH]; 88.0
O-H: N#CC1([O])CCCNC1 + [H]; 104.3
C-H: N#CC1(O)[CH]CCNC1 + [H]; 100.9
C-H: N#CC1(O)C[CH]CNC1 + [H]; 100.2
C-H: N#CC1(O)CC[CH]NC1 + [H]; 93.8
N-H: N#CC1(O)CCC[N]C1 + [H]; 98.6
C-H: N#CC1(O)[CH]NCCC1 + [H]; 94.1

Cc1cocc1[N+](=O)[O-]

C-C: [CH3] + O=[N+]([O-])c1[c]coc1; 114.0
C-H: [CH2]c1cocc1[N+](=O)[O-] + [H]; 91.9
C-H: Cc1[c]occ1[N+](=O)[O-] + [H]; 120.9
C-H: Cc1co[c]c1[N+](=O)[O-] + [H]; 122.0
C-N: Cc1[c]coc1 + O=[N+][O-]; 78.0

NCc1cnccc1S

C-N: [NH2] + [CH2]c1cnccc1S; 75.2
C-C: [CH2]N + Sc1[c]cncc1; 98.5
C-S: NCc1[c]ccnc1 + [SH]; 90.1
N-H: [NH]Cc1cnccc1S + [H]; 101.9
C-H: N[CH]c1cnccc1S + [H]; 82.5
C-H: NCc1[c]nccc1S + [H]; 106.8
C-H: NCc1cn[c]cc1S + [H]; 107.6
C-H: NCc1cnc[c]c1S + [H]; 113.8
S-H: NCc1cnccc1[S] + [H]; 85.5

N#CC[SiH2]CCO

C-C: [C]#N + [CH2][SiH2]CCO; 122.2
C-Si: [CH2]C#N + OCC[SiH2]; 85.7
C-Si: N#CC[SiH2] + [CH2]CO; 91.4
C-C: [CH2][SiH2]CC#N + [CH2]O; 86.0
C-O: [CH2]C[SiH2]CC#N + [OH]; 93.7
C-H: N#C[CH][SiH2]CCO + [H]; 93.1
Si-H: N#CC[SiH]CCO + [H]; 93.5
C-H: N#CC[SiH2][CH]CO + [H]; 97.9
C-H: N#CC[SiH2]C[CH]O + [H]; 93.8
O-H: N#CC[SiH2]CC[O] + [H]; 106.4

C=C=CCC(=O)OC

C-C: [CH]=C=C + [CH2]C(=O)OC; 75.2
C-C: [CH2]C=C=C + CO[C]=O; 80.2
C-O: C=C=CC[C]=O + C[O]; 100.0
C-O: C=C=CCC([O])=O + [CH3]; 87.8
C-H: [CH]=C=CCC(=O)OC + [H]; 89.7
C-H: C=C=[C]CC(=O)OC + [H]; 90.0
C-H: C=C=C[CH]C(=O)OC + [H]; 82.2
C-H: [CH2]OC(=O)CC=C=C + [H]; 99.5

O=CCC#CCCO

C-C: [CH]=O + [CH2]C#CCCO; 72.3
C-C: [CH2]C=O + [C]#CCCO; 117.3
C-C: [C]#CCC=O + [CH2]CO; 127.7
C-C: [CH2]C#CCC=O + [CH2]O; 77.9
C-O: [CH2]CC#CCC=O + [OH]; 97.2
C-H: O=[C]CC#CCCO + [H]; 90.4
C-H: O=C[CH]C#CCCO + [H]; 82.7
C-H: O=CCC#C[CH]CO + [H]; 90.8
C-H: O=CCC#CC[CH]O + [H]; 97.2
O-H: [O]CCC#CCC=O + [H]; 107.2

CC(Cl)C(F)(F)F

C-C: [CH3] + FC(F)(F)[CH]Cl; 90.9
C-Cl: C[CH]C(F)(F)F + [Cl]; 81.9
C-C: C[CH]Cl + F[C](F)F; 94.5
C-F: CC(Cl)[C](F)F + [F]; 125.2
C-H: [CH2]C(Cl)C(F)(F)F + [H]; 102.8
C-H: C[C](Cl)C(F)(F)F + [H]; 97.7